Calculated positions (Å) and forces (eV/Å, ±0.009), a distorted molecule. Atoms in the order of the SMILES, hydrogens last

**C=C[C@H](N)CC(=O)OC**

Energy above the relaxed shape: 0.979 eV

C1: at (-2.107, -1.676, 2.172); force (-0.001, 0.069, -0.022)
C2: at (-1.471, -1.689, 1.002); force (0.279, -0.046, -0.029)
C3: at (-1.056, -0.456, 0.259); force (-1.440, 0.154, -1.035)
N4: at (-1.628, -0.502, -1.087); force (-1.114, -0.157, -0.177)
C5: at (0.369, -0.399, -0.051); force (3.628, -0.359, 6.708)
C6: at (0.970, 0.838, -0.517); force (-0.301, 0.539, -1.714)
O7: at (0.287, 1.735, -0.949); force (0.023, 0.838, 0.100)
O8: at (2.310, 0.845, -0.572); force (-0.118, -0.213, 0.279)
C9: at (2.874, 2.001, -1.202); force (-0.086, 0.048, 0.018)
H10: at (-2.383, -2.592, 2.674); force (-0.018, 0.007, -0.024)
H11: at (-2.369, -0.743, 2.656); force (0.022, -0.009, 0.004)
H12: at (-1.227, -2.630, 0.522); force (0.003, -0.004, -0.007)
H13: at (-1.384, 0.422, 0.830); force (0.186, 0.002, -0.006)
H14: at (-1.450, 0.381, -1.548); force (0.008, 0.059, 0.004)
H15: at (-2.631, -0.612, -1.024); force (-0.122, 0.027, -0.149)
H16: at (0.925, -0.477, 1.133); force (-1.215, 0.235, -2.854)
H17: at (0.814, -1.268, -0.432); force (0.247, -1.156, -1.133)
H18: at (2.586, 2.902, -0.668); force (0.012, -0.001, -0.002)
H19: at (3.946, 1.857, -1.165); force (0.011, -0.020, 0.016)
H20: at (2.531, 2.074, -2.231); force (-0.004, -0.012, 0.024)